# Enthalpies of homolysis (computed, isolated molecules, 298.15 K, machine-learned potential, ±2 kJ/mol)

## CC(=O)OCN(C=O)CCCl

| bond | radicals formed | enthalpy of homolysis (kJ/mol) |
| --- | --- | --- |
| C-C | methyl radical ([CH3]) + O=[C]OCN(C=O)CCCl | 397.8 |
| C-O | acetyl radical (C[C]=O) + [O]CN(C=O)CCCl | 416.1 |
| C-O | CC([O])=O + [CH2]N(C=O)CCCl | 355.3 |
| C-N | [CH2]OC(C)=O + O=C[N]CCCl | 406.9 |
| C-N | CC(=O)OC[N]CCCl + formyl radical ([CH]=O) | 398.2 |
| C-N | CC(=O)OC[N]C=O + [CH2]CCl | 400.8 |
| C-C | [CH2]N(C=O)COC(C)=O + [CH2]Cl | 346.9 |
| C-Cl | [CH2]CN(C=O)COC(C)=O + chlorine atom ([Cl]) | 357.9 |
| C-H | [CH2]C(=O)OCN(C=O)CCCl + hydrogen atom ([H]) | 412.9 |
| C-H | CC(=O)O[CH]N(C=O)CCCl + hydrogen atom ([H]) | 411.4 |
| C-H | CC(=O)OCN([C]=O)CCCl + hydrogen atom ([H]) | 401.8 |
| C-H | CC(=O)OCN([CH]CCl)C=O + hydrogen atom ([H]) | 394.4 |
| C-H | CC(=O)OCN(C=O)C[CH]Cl + hydrogen atom ([H]) | 411.7 |

## C=CC=CC(=O)NC(C)=O

| bond | radicals formed | enthalpy of homolysis (kJ/mol) |
| --- | --- | --- |
| C-C | vinyl radical ([CH]=C) + [CH]=CC(=O)NC(C)=O | 495.0 |
| C-C | [CH]=CC=C + CC(=O)N[C]=O | 422.7 |
| C-N | C=CC=C[C]=O + CC([NH])=O | 417.2 |
| C-N | C=CC=CC([NH])=O + acetyl radical (C[C]=O) | 416.5 |
| C-C | C=CC=CC(=O)N[C]=O + methyl radical ([CH3]) | 374.4 |
| C-H | [CH]=CC=CC(=O)NC(C)=O + hydrogen atom ([H]) | 471.6 |
| C-H | C=[C]C=CC(=O)NC(C)=O + hydrogen atom ([H]) | 412.2 |
| C-H | C=C[C]=CC(=O)NC(C)=O + hydrogen atom ([H]) | 426.0 |
| C-H | C=CC=[C]C(=O)NC(C)=O + hydrogen atom ([H]) | 466.5 |
| N-H | C=CC=CC(=O)[N]C(C)=O + hydrogen atom ([H]) | 470.7 |
| C-H | [CH2]C(=O)NC(=O)C=CC=C + hydrogen atom ([H]) | 408.8 |